## Tautomeric equilibria (computed, isolated molecules, 298.15 K, ±0.4 kcal/mol)

| tautomer A | tautomer B | ΔH (A to B) (kcal/mol) | ΔG (A to B) (kcal/mol) |
| --- | --- | --- | --- |
| O=[N+]([O-])COCc1ccco1 | [O-][N+](O)=COCc1ccco1 | 15.1 | 14.7 |
| CN(CBr)C(=O)CS | CN(CBr)C(O)=CS | 15.1 | 16.3 |
| CN(CBr)C(=O)CS | CN(CBr)C(O)C=S | 25.6 | 26.7 |